# Heats of reaction (computed, isolated molecules, 298.15 K, ±0.5 kcal/mol)

reaction	type	reaction enthalpy (kcal/mol)	Gibbs energy of reaction (kcal/mol)
CSC1CCC(=O)O1 + chlorine (ClCl) -> CSC1OC(=O)CC1Cl + hydrogen chloride (Cl)	chlorination of a saturated carbon	-28.0	-27.4
CSC1CCC(=O)O1 + chlorine (ClCl) -> CSC1CC(Cl)C(=O)O1 + hydrogen chloride (Cl)	chlorination of a saturated carbon	-24.9	-24.4
COCC(=O)Br + chlorine (ClCl) -> O=C(Br)COCCl + hydrogen chloride (Cl)	chlorination of a saturated carbon	-31.2	-30.5
COCC(=O)Br + methane (C) -> CCOC + O=CBr	exchange of groups with methane	8.6	6.6
CC(CN)OO + dimethyl sulfide (CSC) -> CC(O)CN + dimethyl sulfoxide (CS(C)=O)	oxidation of dimethyl sulfide by the hydroperoxide	-45.8	-45.9
CC(CN)OO + chlorine (ClCl) -> CC(Cl)(CN)OO + hydrogen chloride (Cl)	chlorination of a saturated carbon	-33.9	-33.6